# Calculated proton affinities (gas phase, 298.15 K, from a machine-learned potential, ±0.5 kcal/mol)

## C=COCCC(=O)O

ion formed: atom, proton affinity (kcal/mol)
- C=COCCC(O)=[OH+]: O, 201.1
- C=C[OH+]CCC(=O)O: O, 200.1

## CN(C)c1cscc1S

- C[NH+](C)c1cscc1S: N, 224.9

## COCC1C=C1C

- C[OH+]CC1C=C1C: O, 201.3